Conformers of C=C(C)[C@@H]1N[C@@H]1[N+](=O)[O-] (computed, isolated molecules, atoms numbered as in the SMILES, hydrogens last, ±0.1 kcal/mol)

conformer,shape,energy above the lowest (kcal/mol)
1,C1-C2-C4-N5 -22°; N5-C6-N7-O8 179°; hydrogen bond N5-H···O9 2.22 Å,0.00
2,C1-C2-C4-N5 130°; N5-C6-N7-O8 175°; hydrogen bond N5-H···O9 2.20 Å,0.99